## Computed enthalpies of isomers (isolated molecules, 298.15 K, ±0.9 kJ/mol)

### C8H14O2S2

isomer,enthalpy above the lowest of these (kJ/mol)
CS[C@@H]1CCC=C[C@H]1S(C)(=O)=O,0.0
CS[C@@H]1CCC=C[C@@H]1S(C)(=O)=O,3.5

### C5H7NO3

isomer,enthalpy above the lowest of these (kJ/mol)
O=C(O)N1C[C@@H]1[C@@H]1CO1,0.0
O=C(O)N1C[C@@H]1[C@H]1CO1,6.0

### C10H15NO3

isomer,enthalpy above the lowest of these (kJ/mol)
O=C1NC(=O)[C@@H](C2CCC2)[C@@H]1CCO,0.0
O=C1NC(=O)[C@@H](C2CCC2)[C@H]1CCO,9.0